Acidities of COCC(=O)Nc1cccc(Cl)c1, calculated (isolated molecules, 298.15 K, ±0.6 kcal/mol):

ion formed	atom	deprotonation enthalpy (kcal/mol)
COCC(=O)[N-]c1cccc(Cl)c1	N	343.1
CO[CH-]C(=O)Nc1cccc(Cl)c1	C	364.2